# Conformers (computed, gas phase, atoms numbered as in the SMILES, hydrogens last, machine-learned potential, ±0.1 kcal/mol)

## C/N=C(/CCC(=O)O)C(=O)O

conformer: shape, relative energy (kcal/mol)
1: N2-C3-C4-C5 47°; C3-C4-C5-C6 66°; C4-C5-C6-O7 -2°; C5-C6-O8-H19 179°; N2-C3-C9-O10 66°; hydrogen bond O11-H···O7 1.81 Å, 0.00
2: N2-C3-C4-C5 -4°; C3-C4-C5-C6 -67°; C4-C5-C6-O7 -22°; C5-C6-O8-H19 178°; N2-C3-C9-O10 -124°, 2.00
3: N2-C3-C4-C5 -3°; C3-C4-C5-C6 -178°; C4-C5-C6-O7 3°; C5-C6-O8-H19 -180°; N2-C3-C9-O10 43°, 2.55
4: N2-C3-C4-C5 14°; C3-C4-C5-C6 -80°; C4-C5-C6-O7 -110°; C5-C6-O8-H19 -5°; N2-C3-C9-O10 -41°; hydrogen bond O8-H···N2 1.80 Å, 2.73

## C/N=C(/CCC(=O)O)C(C)C

1: N2-C3-C4-C5 18°; C3-C4-C5-C6 -82°; C4-C5-C6-O7 -114°; C5-C6-O8-H19 -4°; N2-C3-C9-C10 -95°; hydrogen bond O8-H···N2 1.74 Å, 0.00
2: N2-C3-C4-C5 -14°; C3-C4-C5-C6 -65°; C4-C5-C6-O7 -20°; C5-C6-O8-H19 178°; N2-C3-C9-C10 -143°, 0.56
3: N2-C3-C4-C5 -7°; C3-C4-C5-C6 179°; C4-C5-C6-O7 -3°; C5-C6-O8-H19 180°; N2-C3-C9-C10 93°, 1.78
4: N2-C3-C4-C5 8°; C3-C4-C5-C6 61°; C4-C5-C6-O7 -154°; C5-C6-O8-H19 178°; N2-C3-C9-C10 -93°, 2.08

## C/N=C(\CCC(=O)O)C(C)C

1: N2-C3-C4-C5 69°; C3-C4-C5-C6 70°; C4-C5-C6-O7 19°; C5-C6-O8-H19 -178°; N2-C3-C9-C10 -18°, 0.00
2: N2-C3-C4-C5 -92°; C3-C4-C5-C6 -177°; C4-C5-C6-O7 1°; C5-C6-O8-H19 -180°; N2-C3-C9-C10 -98°, 0.03
3: N2-C3-C4-C5 92°; C3-C4-C5-C6 179°; C4-C5-C6-O7 106°; C5-C6-O8-H19 178°; N2-C3-C9-C10 -25°, 0.82
4: N2-C3-C4-C5 117°; C3-C4-C5-C6 -62°; C4-C5-C6-O7 124°; C5-C6-O8-H19 -180°; N2-C3-C9-C10 61°, 1.28

## C/N=C(\CCC(=O)O)C1CCC1

1: N2-C3-C4-C5 83°; C3-C4-C5-C6 177°; C4-C5-C6-O7 -1°; C5-C6-O8-H20 -180°; N2-C3-C9-C10 107°, 0.00
2: N2-C3-C4-C5 -87°; C3-C4-C5-C6 -80°; C4-C5-C6-O7 -20°; C5-C6-O8-H20 177°; N2-C3-C9-C10 -10°, 0.78
3: N2-C3-C4-C5 -91°; C3-C4-C5-C6 -179°; C4-C5-C6-O7 -105°; C5-C6-O8-H20 -178°; N2-C3-C9-C10 4°, 0.98
4: N2-C3-C4-C5 -74°; C3-C4-C5-C6 -75°; C4-C5-C6-O7 -29°; C5-C6-O8-H20 177°; N2-C3-C9-C10 -24°, 1.16
5: N2-C3-C4-C5 -123°; C3-C4-C5-C6 62°; C4-C5-C6-O7 -133°; C5-C6-O8-H20 179°; N2-C3-C9-C10 82°, 1.17

## C/N=C(/CCC(=O)O)N(C)C

1: N2-C3-C4-C5 6°; C3-C4-C5-C6 -78°; C4-C5-C6-O7 -111°; C5-C6-O8-H19 -5°; N2-C3-N9-C10 -164°; hydrogen bond O8-H···N2 1.74 Å, 0.00
2: N2-C3-C4-C5 -16°; C3-C4-C5-C6 81°; C4-C5-C6-O7 112°; C5-C6-O8-H19 6°; N2-C3-N9-C10 -164°; hydrogen bond O8-H···N2 1.71 Å, 0.25
3: N2-C3-C4-C5 18°; C3-C4-C5-C6 -82°; C4-C5-C6-O7 -113°; C5-C6-O8-H19 -5°; N2-C3-N9-C10 -45°; hydrogen bond O8-H···N2 1.70 Å, 0.26
4: N2-C3-C4-C5 -11°; C3-C4-C5-C6 -66°; C4-C5-C6-O7 -21°; C5-C6-O8-H19 178°; N2-C3-N9-C10 65°, 1.12

## C/N=C(\CCC(=O)O)N(C)C

1: N2-C3-C4-C5 106°; C3-C4-C5-C6 178°; C4-C5-C6-O7 -6°; C5-C6-O8-H19 179°; N2-C3-N9-C10 7°, 0.00
2: N2-C3-C4-C5 124°; C3-C4-C5-C6 -67°; C4-C5-C6-O7 -20°; C5-C6-O8-H19 178°; N2-C3-N9-C10 1°, 0.04
3: N2-C3-C4-C5 92°; C3-C4-C5-C6 78°; C4-C5-C6-O7 42°; C5-C6-O8-H19 -178°; N2-C3-N9-C10 2°, 0.29
4: N2-C3-C4-C5 -108°; C3-C4-C5-C6 -177°; C4-C5-C6-O7 -113°; C5-C6-O8-H19 -179°; N2-C3-N9-C10 -148°, 0.79
5: N2-C3-C4-C5 -123°; C3-C4-C5-C6 58°; C4-C5-C6-O7 -138°; C5-C6-O8-H19 179°; N2-C3-N9-C10 -137°, 1.32